## Tautomeric equilibria (calculated, gas phase, 298.15 K, ±0.6 kcal/mol)

tautomer A,tautomer B,ΔH (A to B) (kcal/mol),ΔG (A to B) (kcal/mol),B at equilibrium (%)
NCC(=O)CC(O)=Cc1ccccc1,NCC(=O)C=C(O)Cc1ccccc1,-9.4,-9.4,>99
N=CC(O)CC(=O)Cc1ccccc1,NCC(=O)C=C(O)Cc1ccccc1,-9.8,-10.2,>99
N=CC(O)CC(O)=Cc1ccccc1,NCC(=O)C=C(O)Cc1ccccc1,-18.7,-19.5,>99
NC=C(O)C=C(O)Cc1ccccc1,NCC(=O)C=C(O)Cc1ccccc1,-12.4,-12.8,>99